Torsional profiles, calculated (gas phase, the rest relaxed at each angle, atoms numbered as in the SMILES, hydrogens last, ±0.1 kcal/mol)

C=Cc1ccon1:

C1-C2-C3-C4 angle (degrees),energy (kcal/mol)
-150,1.8
-120,3.2
-90,4.7
-60,3.4
-30,1.0
0,0.0
30,1.0
60,3.4
90,4.7
120,3.2
150,1.8
180,1.5

CCSSC:

C1-C2-S3-S4 angle (degrees),energy (kcal/mol)
-150,1.1
-120,1.8
-90,0.7
-60,0.0
-30,1.6
0,2.9
30,1.6
60,0.0
90,0.7
120,1.8
150,1.1
180,0.5

CC#C[C@@H]1CCC=C[C@@H]1C(=O)O:

C8-C9-C10-O11 angle (degrees),energy (kcal/mol)
-150,2.8
-120,0.7
-90,0.0
-60,0.1
-30,1.1
0,3.2
30,3.8
60,2.2
90,0.8
120,0.6
150,1.8
180,3.6